## Geometry and vibrations, computed (isolated molecules, Å, at the energy minimum)

### COC[C@](O)(C#N)CN, C5H10N2O2

Harmonic vibrations (cm^-1): 64, 95, 108, 132, 181, 207, 248, 273, 283, 356, 391, 423, 478, 588, 617, 697, 712, 862, 924, 971, 1010, 1083, 1100, 1125, 1166, 1183, 1204, 1230, 1245, 1300, 1329, 1396, 1419, 1448, 1484, 1502, 1504, 1513, 1528, 1661, 2281, 3000, 3006, 3049, 3057, 3065, 3114, 3151, 3518, 3612, 3680
Zero-point energy: 99.5 kcal/mol
Entropy at 298.15 K (vibrations below 60 cm^-1 counted as 60): 415.7 J/(mol K)
Rotational constants (GHz): 2.285, 1.112, 0.985

19
C5H10N2O2
N -1.6609 1.4867 -1.6256
H 3.0285 -0.6803 1.2935
H -1.4804 2.2448 -2.2662
H -2.1658 0.7726 -2.1345
C -0.4160 0.9522 -1.0797
C 0.4851 -0.1646 1.0044
N -2.1640 -1.9205 -0.4391
H 0.9927 0.7609 1.2983
H 2.0652 -2.1119 1.7267
C -0.7582 0.2188 0.2202
H 2.9781 -2.0827 0.2016
C -1.5335 -1.0019 -0.1288
H -2.0950 1.5451 0.4429
H 0.1863 -0.6985 1.9122
C 2.4002 -1.4832 0.8976
H 0.2321 1.7865 -0.8126
O -1.5221 1.0530 1.0506
O 1.2990 -0.9613 0.1859
H 0.1284 0.2842 -1.7471

### N[C@](O)([SiH3])Cc1ccco1, C6H11NO2Si

Harmonic vibrations (cm^-1): 56, 63, 125, 178, 212, 215, 303, 308, 332, 366, 385, 430, 481, 607, 608, 635, 652, 685, 745, 770, 824, 865, 880, 882, 901, 929, 943, 957, 958, 1007, 1028, 1041, 1108, 1134, 1177, 1203, 1242, 1275, 1298, 1349, 1382, 1422, 1466, 1553, 1647, 1671, 2247, 2255, 2256, 3022, 3115, 3259, 3270, 3295, 3473, 3567, 3780
Zero-point energy: 102.7 kcal/mol
Entropy at 298.15 K (vibrations below 60 cm^-1 counted as 60): 424.0 J/(mol K)
Rotational constants (GHz): 2.130, 0.771, 0.724

21
C6H11NO2Si
H 1.2110 1.4283 1.2413
O -1.0753 1.1449 -0.9500
N 1.9589 -1.9851 -0.5972
H -3.2572 2.0901 1.2909
H 3.1708 0.0208 1.2919
H -0.4893 -1.9295 0.1729
H 2.9500 -1.7802 -0.6105
H -0.4897 -1.4692 -1.5363
H 1.7354 -2.4109 -1.4913
C -2.0515 0.2376 0.8364
H -2.3165 -0.4709 1.6011
C -1.9151 2.0760 -0.4128
Si 1.6964 0.0340 1.2161
O 1.5593 0.1337 -1.5114
C -1.1689 0.0224 -0.1707
H 1.1300 -0.7083 2.3600
H -1.9535 3.0211 -0.9209
C -2.5401 1.5758 0.6769
H 0.9196 0.8544 -1.5237
C -0.2828 -1.1161 -0.5207
C 1.2085 -0.7690 -0.4421